A relaxed molecule, computed positions (Å). Atoms in the order of the SMILES, hydrogens last

## C[SiH2]c1ccc([N+](=O)[O-])cc1

20
C[SiH2]c1ccc([N+](=O)[O-])cc1
C 0.912 3.232 0.364
Si 1.329 1.639 1.235
C 0.418 0.197 0.464
C -0.865 -0.158 0.898
C -1.563 -1.205 0.310
C -0.957 -1.900 -0.725
N -1.685 -3.012 -1.353
O -1.134 -3.601 -2.271
O -2.795 -3.277 -0.919
C 0.311 -1.587 -1.186
C 0.990 -0.536 -0.583
H 1.455 4.069 0.803
H -0.156 3.444 0.435
H 1.174 3.172 -0.692
H 0.941 1.716 2.659
H 2.778 1.367 1.134
H -1.328 0.382 1.713
H -2.550 -1.490 0.639
H 0.742 -2.159 -1.992
H 1.985 -0.292 -0.933